# Conformers, computed (isolated molecules, atoms numbered as in the SMILES, hydrogens last, machine-learned potential, ±0.1 kcal/mol)

## ON[C@@H]1CCC[C@H](CO[C@@H]2CCCS2)C1

conformer: shape | ΔE (kcal/mol)
1: H16-O1-N2-C3 125°; O1-N2-C3-C4 -74°; C6-C7-C8-O9 177°; C7-C8-O9-C10 177°; C8-O9-C10-C11 -172°; N2 on C3 equatorial; C8 on C7 equatorial | 0.00
2: H16-O1-N2-C3 125°; O1-N2-C3-C4 179°; C6-C7-C8-O9 -62°; C7-C8-O9-C10 -178°; C8-O9-C10-C11 -172°; N2 on C3 equatorial; C8 on C7 equatorial | 0.82
3: H16-O1-N2-C3 124°; O1-N2-C3-C4 -73°; C6-C7-C8-O9 56°; C7-C8-O9-C10 76°; C8-O9-C10-C11 -173°; N2 on C3 equatorial; C8 on C7 equatorial | 1.41
4: H16-O1-N2-C3 -126°; O1-N2-C3-C4 -166°; C6-C7-C8-O9 -47°; C7-C8-O9-C10 -84°; C8-O9-C10-C11 -137°; N2 on C3 equatorial; C8 on C7 equatorial | 3.95
5: H16-O1-N2-C3 123°; O1-N2-C3-C4 -74°; C6-C7-C8-O9 58°; C7-C8-O9-C10 71°; C8-O9-C10-C11 37°; N2 on C3 equatorial; C8 on C7 equatorial | 5.18

## ON[C@@H]1CCC[C@H](CO[C@H]2CCCS2)C1

1: H16-O1-N2-C3 124°; O1-N2-C3-C4 -74°; C6-C7-C8-O9 -64°; C7-C8-O9-C10 179°; C8-O9-C10-C11 175°; N2 on C3 equatorial; C8 on C7 equatorial | 0.00
2: H16-O1-N2-C3 125°; O1-N2-C3-C4 178°; C6-C7-C8-O9 60°; C7-C8-O9-C10 -180°; C8-O9-C10-C11 174°; N2 on C3 equatorial; C8 on C7 equatorial | 0.34
3: H16-O1-N2-C3 126°; O1-N2-C3-C4 178°; C6-C7-C8-O9 -63°; C7-C8-O9-C10 177°; C8-O9-C10-C11 175°; N2 on C3 equatorial; C8 on C7 equatorial | 0.37
4: H16-O1-N2-C3 -124°; O1-N2-C3-C4 71°; C6-C7-C8-O9 177°; C7-C8-O9-C10 175°; C8-O9-C10-C11 177°; N2 on C3 equatorial; C8 on C7 equatorial | 0.64
5: H16-O1-N2-C3 125°; O1-N2-C3-C4 55°; C6-C7-C8-O9 56°; C7-C8-O9-C10 80°; C8-O9-C10-C11 158°; N2 on C3 equatorial; C8 on C7 equatorial | 2.35

## CCS(=O)(=O)NCCO

1: C1-C2-S3-O4 46°; C2-S3-N6-C7 156°; S3-N6-C7-C8 58°; N6-C7-C8-O9 47°; C7-C8-O9-H20 -87°; hydrogen bond O9-H···O5 2.21 Å | 0.00
2: C1-C2-S3-O4 -47°; C2-S3-N6-C7 98°; S3-N6-C7-C8 85°; N6-C7-C8-O9 59°; C7-C8-O9-H20 -162° | 0.14
3: C1-C2-S3-O4 -51°; C2-S3-N6-C7 51°; S3-N6-C7-C8 63°; N6-C7-C8-O9 -81°; C7-C8-O9-H20 80°; hydrogen bond O9-H···O5 1.92 Å | 0.27
4: C1-C2-S3-O4 64°; C2-S3-N6-C7 -110°; S3-N6-C7-C8 85°; N6-C7-C8-O9 -60°; C7-C8-O9-H20 -38°; hydrogen bond O9-H···O4 2.20 Å | 0.29
5: C1-C2-S3-O4 69°; C2-S3-N6-C7 101°; S3-N6-C7-C8 84°; N6-C7-C8-O9 59°; C7-C8-O9-H20 -163° | 0.39

## C#Cc1ccc(NO)c2c1CC[C@@H](/N=C/c1ccccc1)C2

1: C5-C6-N7-O8 -20°; C6-N7-O8-H27 122°; C12-C13-N14-C15 -122°; N14-C15-C16-C17 179° | 0.00
2: C5-C6-N7-O8 19°; C6-N7-O8-H27 -120°; C12-C13-N14-C15 -113°; N14-C15-C16-C17 3° | 1.02
3: C5-C6-N7-O8 -117°; C6-N7-O8-H27 -124°; C12-C13-N14-C15 -122°; N14-C15-C16-C17 -1° | 1.28

## C#Cc1ccc(NO)c2c1CC[C@@H](/N=C\c1ccccc1)C2

1: C5-C6-N7-O8 -20°; C6-N7-O8-H27 122°; C12-C13-N14-C15 -110°; N14-C15-C16-C17 46° | 0.00
2: C5-C6-N7-O8 -20°; C6-N7-O8-H27 121°; C12-C13-N14-C15 -128°; N14-C15-C16-C17 -48° | 0.09
3: C5-C6-N7-O8 -23°; C6-N7-O8-H27 120°; C12-C13-N14-C15 -152°; N14-C15-C16-C17 64° | 2.99
4: C5-C6-N7-O8 -23°; C6-N7-O8-H27 120°; C12-C13-N14-C15 -162°; N14-C15-C16-C17 63° | 3.13

## CCO[C@@H]1CCC[C@@H](NC(C)=O)C1

1: C1-C2-O3-C4 171°; C2-O3-C4-C5 -177°; C7-C8-N9-C10 -162°; C8-N9-C10-C11 -179°; O3 on C4 axial; N9 on C8 equatorial | 0.00
2: C1-C2-O3-C4 84°; C2-O3-C4-C5 -155°; C7-C8-N9-C10 -80°; C8-N9-C10-C11 174°; O3 on C4 axial; N9 on C8 equatorial | 2.48
3: C1-C2-O3-C4 -84°; C2-O3-C4-C5 -83°; C7-C8-N9-C10 -79°; C8-N9-C10-C11 -180°; O3 on C4 axial; N9 on C8 equatorial | 2.48
4: C1-C2-O3-C4 -177°; C2-O3-C4-C5 -77°; C7-C8-N9-C10 -151°; C8-N9-C10-C11 12°; O3 on C4 axial; N9 on C8 equatorial | 2.78
5: C1-C2-O3-C4 -84°; C2-O3-C4-C5 -83°; C7-C8-N9-C10 63°; C8-N9-C10-C11 179°; O3 on C4 axial; N9 on C8 equatorial | 3.06